## Bond dissociation enthalpy by substituent (computed, gas phase, 298.15 K, ±0.018 eV)

substituent: molecule | product | bond dissociation enthalpy (eV)
carbamoyl: N#CCNCC(N)=O | N#CC[N]CC(N)=O + [H] | 4.179
isopropyl: CC(C)CNCC#N | CC(C)C[N]CC#N + [H] | 4.180
aminomethyl: N#CCNCCN | N#CC[N]CCN + [H] | 4.182
ethyl: CCCNCC#N | CCC[N]CC#N + [H] | 4.192
methyl: CCNCC#N | CC[N]CC#N + [H] | 4.204
methylsulfonyl: CS(=O)(=O)CNCC#N | CS(=O)(=O)C[N]CC#N + [H] | 4.244
methoxycarbonyl: COC(=O)CNCC#N | COC(=O)C[N]CC#N + [H] | 4.255
ethynyl: C#CCNCC#N | C#CC[N]CC#N + [H] | 4.261
vinyl: C=CCNCC#N | C=CC[N]CC#N + [H] | 4.264
cyano: N#CCNCC#N | N#CC[N]CC#N + [H] | 4.303
bromo: N#CCNCBr | N#CC[N]CBr + [H] | 4.357
fluoro: N#CCNCF | N#CC[N]CF + [H] | 4.394